## Enthalpies of isomers (computed, isolated molecules, 298.15 K, ±1 kJ/mol)

### C9H11NOS2

isomer	ΔH relative to the lowest isomer listed (kJ/mol)
C[C@@H](c1cncs1)[C@]12CO[C@H]1SC2	0.0
C[C@@H](c1cncs1)[C@@]12CO[C@@H]1SC2	0.8
C[C@@H](c1cncs1)[C@@]12CO[C@H]1SC2	235.6
C[C@@H](c1cncs1)[C@]12CO[C@@H]1SC2	236.5

### C7H12OS

isomer	ΔH relative to the lowest isomer listed (kJ/mol)
CC/C=C/C(=O)CSC	0.0
CC/C=C\C(=O)CSC	8.6

### C13H15OP

isomer	ΔH relative to the lowest isomer listed (kJ/mol)
C=C/C=C(\C(=O)c1ccccc1)P(C)C	0.0
C=C/C=C(/C(=O)c1ccccc1)P(C)C	2.1

### C5H8BNO6

isomer	ΔH relative to the lowest isomer listed (kJ/mol)
O=C(O)CCC(=O)O/N=C/B(O)O	0.0
O=C(O)CCC(=O)O/N=C\B(O)O	3.6

### C15H26N6O2S

isomer	ΔH relative to the lowest isomer listed (kJ/mol)
NN[C@@H]1CC[C@@H](C(=O)Nc2ccns2)[C@@H]2CCCOC[C@@H](NN)[C@H]21	0.0
NN[C@@H]1CC[C@@H](C(=O)Nc2ccns2)[C@@H]2CCCOC[C@@H](NN)[C@@H]21	1.7
NN[C@@H]1CC[C@@H](C(=O)Nc2ccns2)[C@H]2CCCOC[C@@H](NN)[C@@H]21	5.9
NN[C@@H]1CC[C@@H](C(=O)Nc2ccns2)[C@H]2CCCOC[C@@H](NN)[C@H]21	8.6

### C13H17N5S

isomer	ΔH relative to the lowest isomer listed (kJ/mol)
C[C@@H](C[C@@H]1CCCSC1)c1cnc2nncnc2n1	0.0
C[C@@H](C[C@H]1CCCSC1)c1cnc2nncnc2n1	3.4